Hydrolysis of the C(=O)-N bond with O by substituent (calculated, gas phase, 298.15 K, from a machine-learned potential, ±0.03 eV):

substituent: molecule | product | reaction enthalpy (eV)
cyclopropyl: CCCC(=O)Nc1cccc(C2CC2)c1 | CCCC(=O)O + Nc1cccc(C2CC2)c1 | 0.082
formyl: CCCC(=O)Nc1cccc(C=O)c1 | CCCC(=O)O + Nc1cccc(C=O)c1 | 0.069
cyano: CCCC(=O)Nc1cccc(C#N)c1 | CCCC(=O)O + N#Cc1cccc(N)c1 | 0.048
acetyl: CCCC(=O)Nc1cccc(C(C)=O)c1 | CC(=O)c1cccc(N)c1 + CCCC(=O)O | 0.078
H: CCCC(=O)Nc1ccccc1 | CCCC(=O)O + Nc1ccccc1 | 0.074
methylsulfonyl: CCCC(=O)Nc1cccc(S(C)(=O)=O)c1 | CCCC(=O)O + CS(=O)(=O)c1cccc(N)c1 | 0.054
bromo: CCCC(=O)Nc1cccc(Br)c1 | CCCC(=O)O + Nc1cccc(Br)c1 | 0.057
methoxycarbonyl: CCCC(=O)Nc1cccc(C(=O)OC)c1 | CCCC(=O)O + COC(=O)c1cccc(N)c1 | 0.078
fluoro: CCCC(=O)Nc1cccc(F)c1 | CCCC(=O)O + Nc1cccc(F)c1 | 0.062
trifluoromethyl: CCCC(=O)Nc1cccc(C(F)(F)F)c1 | CCCC(=O)O + Nc1cccc(C(F)(F)F)c1 | 0.056
amino: CCCC(=O)Nc1cccc(N)c1 | CCCC(=O)O + Nc1cccc(N)c1 | 0.101
methyl: CCCC(=O)Nc1cccc(C)c1 | CCCC(=O)O + Cc1cccc(N)c1 | 0.082